Geometry and vibrations (computed, gas phase, Å, at the energy minimum)

O=C(Nc1ccnc2ccccc12)[C@@H]1CC[C@@H]2CCC[C@@H]2CC1, C20H24N2O

47
O=C(Nc1ccnc2ccccc12)[C@@H]1CC[C@@H]2CCC[C@@H]2CC1 C20H24N2O
C 2.132 -4.009 -0.499
C 1.527 -0.228 -1.353
C -5.403 3.290 -0.496
H 3.897 -1.026 0.492
H 1.429 -4.561 -1.122
H 1.896 -2.099 -2.339
H -5.433 -0.028 0.157
C 2.334 0.377 1.026
H 3.233 -1.569 -1.361
H -6.043 4.141 -0.677
H 4.030 -3.371 1.315
H 3.097 -4.008 -1.015
H 1.932 0.709 1.987
H 1.342 -4.809 1.346
C -4.006 3.519 -0.512
H 3.590 -0.905 2.200
C 3.094 -0.937 1.227
H -0.264 4.251 -0.580
C -3.122 2.434 -0.282
C 2.315 -4.594 0.897
O 1.203 2.662 -0.307
H 0.612 -0.229 -1.950
H 2.201 0.492 -1.822
N -3.587 4.794 -0.754
C -3.675 1.151 -0.041
H 2.981 -3.545 2.719
C 2.986 -3.441 1.634
C 1.684 -2.557 -0.260
H 0.590 -2.540 -0.229
H 2.898 -5.513 0.907
C 2.144 -1.633 -1.382
C -1.719 2.711 -0.311
C 2.227 -2.190 1.165
C -5.909 2.039 -0.261
N -0.838 1.653 -0.094
C 1.164 0.287 0.048
C -1.310 4.002 -0.552
C -5.034 0.959 -0.030
H 3.010 1.162 0.688
H 0.412 -0.385 0.471
H -1.254 0.757 0.073
H 1.370 -2.044 1.831
C 0.540 1.662 -0.123
H -1.965 6.008 -0.957
H -3.043 0.293 0.142
C -2.290 4.992 -0.766
H -6.977 1.877 -0.251

Harmonic vibrations (cm^-1): 8, 19, 34, 50, 56, 104, 118, 146, 171, 185, 190, 197, 270, 274, 288, 295, 309, 376, 398, 417, 424, 452, 475, 516, 517, 518, 529, 531, 565, 598, 602, 606, 654, 716, 730, 748, 764, 793, 796, 817, 822, 844, 867, 867, 881, 887, 888, 925, 938, 942, 957, 965, 992, 994, 996, 1001, 1014, 1032, 1044, 1051, 1069, 1077, 1086, 1096, 1113, 1137, 1154, 1164, 1170, 1183, 1203, 1205, 1236, 1237, 1239, 1258, 1263, 1278, 1288, 1297, 1304, 1321, 1330, 1340, 1347, 1349, 1356, 1359, 1366, 1370, 1383, 1390, 1397, 1398, 1424, 1426, 1460, 1484, 1491, 1493, 1496, 1499, 1500, 1512, 1527, 1531, 1570, 1616, 1644, 1669, 1764, 3000, 3017, 3021, 3022, 3023, 3027, 3030, 3037, 3037, 3044, 3068, 3076, 3088, 3092, 3095, 3099, 3103, 3165, 3169, 3190, 3203, 3214, 3262, 3666
Zero-point energy: 1069.4 kJ/mol
Entropy at 298.15 K (vibrations below 60 cm^-1 counted as 60): 595.8 J/(mol K)
Rotational constants (GHz): 0.551, 0.114, 0.100

COC(=O)c1ccc(C#N)o1, C7H5NO3

16
COC(=O)c1ccc(C#N)o1 C7H5NO3
O 0.109 0.607 -0.997
C 1.848 0.153 2.665
C -1.519 -0.902 -0.690
O -0.260 -1.278 1.985
C -1.666 -0.345 -1.988
H -2.123 -1.652 -0.212
C -0.654 0.560 -2.117
C -0.292 1.418 -3.186
H 2.199 -0.868 2.790
H 1.140 0.389 3.454
H 2.677 0.850 2.667
C 0.173 -0.484 1.188
C -0.434 -0.292 -0.138
H -2.409 -0.571 -2.731
N -0.017 2.108 -4.075
O 1.226 0.307 1.382

Harmonic vibrations (cm^-1): 61, 96, 98, 145, 164, 190, 243, 319, 379, 454, 463, 561, 610, 613, 664, 776, 814, 834, 904, 955, 982, 1027, 1036, 1169, 1186, 1225, 1247, 1271, 1343, 1397, 1478, 1498, 1507, 1556, 1628, 1784, 2288, 3071, 3155, 3190, 3273, 3285
Zero-point energy: 292.7 kJ/mol
Entropy at 298.15 K (vibrations below 60 cm^-1 counted as 60): 414.2 J/(mol K)
Rotational constants (GHz): 2.667, 0.638, 0.517